**Tautomers (computed, gas phase, 298.15 K, machine-learned potential, ±0.016 eV)**

| tautomer A | tautomer B | ΔH (A to B) (eV) | ΔG (A to B) (eV) |
| --- | --- | --- | --- |
| CCCC(C#N)=CO | CCCC(C#N)C=O | -0.029 | -0.047 |
| CCCC(=CO)C1CC1 | CCCC(C=O)C1CC1 | -0.238 | -0.259 |
| CN(C)C(=CO)CS | CN(C)C(C=O)CS | -0.162 | -0.172 |
| CN(C)CC=CO | CN(C)CCC=O | -0.127 | -0.169 |
| COC(=O)C(C)=CO | COC(=O)C(C)C=O | 0.146 | 0.092 |
| COCCC(C)=CO | COCCC(C)C=O | -0.210 | -0.234 |
| CP(C)CC(C=O)=CO | CP(C)CC(C=O)C=O | 0.273 | 0.231 |
| CSCC(F)=CO | CSCC(F)C=O | -0.244 | -0.251 |
| N#CC(=CO)CF | N#CC(C=O)CF | 0.017 | -0.004 |
| N=C(O)C(C=O)CCF | NC(=O)C(C=O)CCF | -0.604 | -0.577 |
| NC(=O)C(=CO)CCF | NC(=O)C(C=O)CCF | 0.014 | 0.003 |
| NC(O)=C(C=O)CCF | NC(=O)C(C=O)CCF | -0.152 | -0.164 |
| N=C(O)C(=CO)CCF | NC(=O)C(C=O)CCF | -0.669 | -0.686 |
| NCC(=CO)CS | NCC(C=O)CS | -0.125 | -0.139 |
| NCC(Cl)=CO | NCC(Cl)C=O | -0.204 | -0.203 |